# Calculated conformers of N#C/C=C\c1nc([N+](=O)[O-])cs1 (gas phase, atoms numbered as in the SMILES, hydrogens last, machine-learned potential, ±0.4 kJ/mol)

{"conformer": "1", "shape": "C3-C4-C5-N6 -180°; N6-C7-N8-O9 180°", "energy_above_the_lowest_kj_per_mol": 0.0}
{"conformer": "2", "shape": "C3-C4-C5-N6 -1°; N6-C7-N8-O9 180°", "energy_above_the_lowest_kj_per_mol": 13.7}